## Conformers of C#CCCC[N+](C)(C)[O-], calculated (isolated molecules, atoms numbered as in the SMILES, hydrogens last, ±0.1 kcal/mol)

{"conformer": "1", "shape": "C2-C3-C4-C5 -62°; C3-C4-C5-N6 -168°; C4-C5-N6-C7 176°", "energy_above_the_lowest_kcal_per_mol": 0.00}
{"conformer": "2", "shape": "C2-C3-C4-C5 64°; C3-C4-C5-N6 87°; C4-C5-N6-C7 76°", "energy_above_the_lowest_kcal_per_mol": 0.41}
{"conformer": "3", "shape": "C2-C3-C4-C5 -53°; C3-C4-C5-N6 -66°; C4-C5-N6-C7 92°", "energy_above_the_lowest_kcal_per_mol": 1.15}
{"conformer": "4", "shape": "C2-C3-C4-C5 177°; C3-C4-C5-N6 164°; C4-C5-N6-C7 62°", "energy_above_the_lowest_kcal_per_mol": 1.16}
{"conformer": "5", "shape": "C2-C3-C4-C5 175°; C3-C4-C5-N6 67°; C4-C5-N6-C7 57°", "energy_above_the_lowest_kcal_per_mol": 1.16}